## Geometry (computed, isolated molecules, Å, at the energy minimum)

19
C6H9BO3
C -0.1527 -0.8105 -1.3077
C 0.2259 -0.6990 0.1500
H 0.2367 0.0616 -1.8354
H 2.1973 -0.0099 -0.4092
H -1.8397 -1.2375 -2.5682
C -1.6531 -0.9595 -1.5312
O -0.5814 -0.9366 1.0303
C -2.3716 0.2773 -1.2308
C 1.6386 -0.3051 0.4764
H 2.7869 2.2045 2.3934
H 0.0811 0.2360 2.4441
C -2.9304 1.3170 -0.9888
H -3.4339 2.2243 -0.7664
H -2.0368 -1.7591 -0.8988
B 1.7274 0.7835 1.6306
O 2.8080 1.6098 1.6402
H 2.1256 -1.2002 0.8793
H 0.3848 -1.6756 -1.7072
O 0.7875 0.8789 2.5994
SMILES: C#CCCC(=O)CB(O)O

28
C12H13NO2
C 2.6772 -2.6667 0.3289
C -1.7390 3.0184 -0.8381
H 0.3463 2.9824 -0.3800
H -1.7234 -0.7481 -0.0268
C -2.8901 0.9205 -0.6376
C -0.5179 1.0344 -0.1445
H -3.7979 0.3365 -0.7171
C 2.3086 -1.5696 2.5373
H 2.8753 -3.5917 -1.6621
O 2.6562 -2.5763 3.1001
C 0.9607 -0.8468 0.6023
H 3.0596 -0.6259 0.8199
C -0.5612 2.3962 -0.4500
H 1.6043 1.1064 0.2602
C 2.2945 -1.3847 1.0265
C 0.7537 0.4302 0.2574
H 3.5676 -3.1496 0.7125
H -4.1375 3.8845 -1.2367
N -4.0995 2.8889 -1.3759
H -4.9434 2.4393 -1.0634
H 1.6769 -2.1972 -1.5730
C -2.9227 2.2878 -0.9338
C -1.7115 0.3100 -0.2490
C 2.2750 -2.9326 -1.0491
H -1.7419 4.0753 -1.0715
O 1.6116 -3.5726 0.0476
H 0.1491 -1.5639 0.6102
H 1.9692 -0.6851 3.1059
SMILES: Nc1ccc(/C=C/[C@@H](C=O)[C@@H]2CO2)cc1

28
C12H13NO2
H 0.8704 -3.9180 -0.7453
H 0.6810 0.0559 -1.5953
C 0.6457 2.8080 1.4708
C 1.4021 -3.6522 -1.6509
H -1.6438 -0.1298 2.4268
H -0.4305 3.9412 4.3428
C -0.8001 1.7283 3.0551
H 0.5668 4.6902 3.2406
C 0.4408 1.7728 0.5771
C -0.0431 -0.6474 -1.1984
H 0.9281 1.8166 -0.3873
O 0.6975 -3.9287 -2.8675
H -2.1536 -1.0243 -3.1061
C 0.0274 2.8015 2.7263
C 0.8885 -2.5688 -2.4810
C -0.3827 0.6873 0.8982
H -1.2857 1.7032 4.0218
H 1.2919 3.6331 1.2003
C -1.0996 -1.2970 -3.2907
H 2.4571 -3.8908 -1.6718
C -0.6198 -0.4371 -0.0081
C -0.3554 -1.8267 -2.0772
H -1.3337 -1.1744 0.3476
H 1.5772 -2.0212 -3.1133
H -1.0218 -2.5092 -1.5437
O -0.5920 -1.1209 -4.3697
C -0.9974 0.6939 2.1522
N 0.2846 3.8144 3.6467
SMILES: Nc1ccc(/C=C/[C@@H](C=O)[C@H]2CO2)cc1

28
C12H13NO2
O 2.1677 1.9152 0.1360
H -1.4195 -4.1121 3.1650
H -2.3149 1.4784 -0.1660
C 0.7708 0.9627 -1.7028
C 1.9426 3.0670 -0.6860
C -1.3593 0.9873 -0.3175
H -0.1033 0.2413 -3.6063
C -2.0164 -2.2568 1.4683
C -0.7770 -2.5469 2.0437
H 0.1695 -3.6949 3.4226
O 1.4739 1.4367 -3.9620
H 1.2360 -1.8481 2.3093
C 0.7152 0.8701 -3.2140
C 1.9977 1.7309 -1.2710
H -2.8459 -2.9366 1.6140
C -0.5420 1.5256 -1.2331
H 0.8574 -0.0660 -1.3372
H -3.1576 -0.8937 0.2859
H -0.8724 2.4287 -1.7349
C 0.1011 -0.5034 1.0907
H 0.9170 0.1989 0.9905
H 0.9829 3.5429 -0.5338
C -2.1872 -1.1049 0.7171
C 0.2755 -1.6505 1.8508
N -0.5834 -3.7298 2.7562
C -1.1306 -0.2169 0.4940
H 2.7954 3.7242 -0.7904
H 2.9066 1.4506 -1.7893
SMILES: Nc1ccc(/C=C\[C@@H](C=O)[C@H]2CO2)cc1

31
C13H14O3S
H 2.8866 -0.4408 -0.4274
H 3.6511 1.2971 2.5071
C -3.0579 0.9231 1.0586
C -4.1236 1.0423 0.2049
H -2.6239 0.1581 -2.7199
H -0.7722 0.5933 2.4874
H 1.2704 -2.6402 -1.8040
C 0.5415 0.0079 0.9250
O 2.6678 -1.2499 1.8057
C 2.1060 -2.2678 -1.2097
C -3.9653 0.7654 -1.1704
H 2.1981 2.2164 2.0124
C 2.8163 1.3464 1.8111
C -1.7892 0.5250 0.5722
O -0.3012 -0.4191 -2.6176
C 2.0507 -0.7472 -1.0478
H 0.5755 -0.7391 -2.8404
C -0.3584 -0.1575 -1.2820
C 0.7427 -0.2795 -0.4573
S 1.8545 -0.1076 2.1103
H 2.2037 -0.2534 -2.0137
H -5.0894 1.3467 0.5822
H -4.8130 0.8605 -1.8342
O 1.2851 0.0296 3.4182
H -3.1679 1.1297 2.1148
H 2.0605 -2.7380 -0.2305
H 3.1752 1.3485 0.7858
H 3.0331 -2.5695 -1.6948
C -0.6729 0.3970 1.4295
C -2.7486 0.3743 -1.6700
C -1.6354 0.2484 -0.8053
SMILES: CCc1c(S(C)(=O)=O)cc2ccccc2c1O